## Computed reaction enthalpies from bond strengths (isolated molecules, 298.15 K, bond dissociation enthalpies in kcal/mol, ±0.5 kcal/mol)

CC1(C(=O)O)OCCO1 + N (ammonia) → NC(=O)O + CC1OCCO1; broken C-C in CC1(C(=O)O)OCCO1 83.7, N-H in N (ammonia) 107.2; formed C-N in NC(=O)O 104.0, C-H in CC1OCCO1 93.4; ΔH 190.9 - 197.4 = -6.5 kcal/mol